Conformers, calculated (gas phase, atoms numbered as in the SMILES, hydrogens last, machine-learned potential, ±0.1 kcal/mol)

CO[C@]12CCC[C@H]1CCCOC2

| conformer | shape | relative energy (kcal/mol) |
| --- | --- | --- |
| 1 | C1-O2-C3-C4 -75° | 0.00 |
| 2 | C1-O2-C3-C4 -175° | 0.41 |
| 3 | C1-O2-C3-C4 -68° | 1.54 |
| 4 | C1-O2-C3-C4 -49° | 2.08 |
| 5 | C1-O2-C3-C4 -176° | 2.77 |

CO[C@]12CCC[C@@H]1CCCOC2

| conformer | shape | relative energy (kcal/mol) |
| --- | --- | --- |
| 1 | C1-O2-C3-C4 -51° | 0.00 |
| 2 | C1-O2-C3-C4 -79° | 0.86 |
| 3 | C1-O2-C3-C4 46° | 2.42 |
| 4 | C1-O2-C3-C4 -152° | 2.99 |

CC(=O)CCC(=N)OCC(N)=O

| conformer | shape | relative energy (kcal/mol) |
| --- | --- | --- |
| 1 | C1-C2-C4-C5 173°; C2-C4-C5-C6 -60°; C4-C5-C6-N7 159°; C5-C6-O8-C9 -176°; C6-O8-C9-C10 -81°; hydrogen bond N11-H···O3 2.09 Å | 0.00 |
| 2 | C1-C2-C4-C5 -180°; C2-C4-C5-C6 64°; C4-C5-C6-N7 41°; C5-C6-O8-C9 -179°; C6-O8-C9-C10 -84°; hydrogen bond N11-H···O3 2.13 Å | 0.29 |
| 3 | C1-C2-C4-C5 -164°; C2-C4-C5-C6 70°; C4-C5-C6-N7 -105°; C5-C6-O8-C9 -180°; C6-O8-C9-C10 88°; hydrogen bond N11-H···N7 2.10 Å | 0.89 |
| 4 | C1-C2-C4-C5 170°; C2-C4-C5-C6 -74°; C4-C5-C6-N7 91°; C5-C6-O8-C9 169°; C6-O8-C9-C10 90°; hydrogen bond N11-H···N7 2.06 Å | 1.47 |
| 5 | C1-C2-C4-C5 -167°; C2-C4-C5-C6 74°; C4-C5-C6-N7 -89°; C5-C6-O8-C9 -176°; C6-O8-C9-C10 -179° | 2.00 |